Proton affinities (computed, isolated molecules, 298.15 K, machine-learned potential, ±0.5 kcal/mol):

**ON=CC1CCOC1**

{"ion_formed": "ON=CC1CC[OH+]C1", "atom": "O", "proton_affinity_kcal_per_mol": 205.8}

**ON=CC1CCc2cc(C(F)(F)F)c(C(O)c3nnon3)cc21**

{"ion_formed": "O[NH+]=CC1CCc2cc(C(F)(F)F)c(C(O)c3nnon3)cc21", "atom": "N", "proton_affinity_kcal_per_mol": 212.8}
{"ion_formed": "ON=CC1CCc2cc(C(F)(F)F)c(C(O)c3non[nH+]3)cc21", "atom": "N", "proton_affinity_kcal_per_mol": 201.4}
{"ion_formed": "OC(c1nnon1)c1cc2c(cc1C(F)(F)F)CCC2C=N[OH2+]", "atom": "O", "proton_affinity_kcal_per_mol": 194.3}
{"ion_formed": "ON=CC1CCc2cc(C(F)(F)F)c(C([OH2+])c3nnon3)cc21", "atom": "O", "proton_affinity_kcal_per_mol": 187.7}
{"ion_formed": "ON=CC1CCc2cc(C(F)(F)F)c(C(O)c3n[nH+]on3)cc21", "atom": "N", "proton_affinity_kcal_per_mol": 179.9}

**ON=CC1CNCCC1OC(F)(F)F**

{"ion_formed": "ON=CC1C[NH2+]CCC1OC(F)(F)F", "atom": "N", "proton_affinity_kcal_per_mol": 227.9}

**ON=CC1CNCOC1**

{"ion_formed": "ON=CC1C[NH2+]COC1", "atom": "N", "proton_affinity_kcal_per_mol": 224.7}
{"ion_formed": "ON=CC1CNC[OH+]C1", "atom": "O", "proton_affinity_kcal_per_mol": 209.4}
{"ion_formed": "O[NH+]=CC1CNCOC1", "atom": "N", "proton_affinity_kcal_per_mol": 203.8}

**ON=CC1COC1Cl**

{"ion_formed": "O[NH+]=CC1COC1Cl", "atom": "N", "proton_affinity_kcal_per_mol": 201.9}
{"ion_formed": "ON=CC1C[OH+]C1Cl", "atom": "O", "proton_affinity_kcal_per_mol": 189.5}

**ON=CC1COCS1**

{"ion_formed": "O[NH+]=CC1COCS1", "atom": "N", "proton_affinity_kcal_per_mol": 208.4}
{"ion_formed": "ON=CC1COC[SH+]1", "atom": "S", "proton_affinity_kcal_per_mol": 199.3}
{"ion_formed": "[OH2+]N=CC1COCS1", "atom": "O", "proton_affinity_kcal_per_mol": 187.9}

**ON=CC1CSCN1**

{"ion_formed": "ON=CC1CSC[NH2+]1", "atom": "N", "proton_affinity_kcal_per_mol": 220.1}
{"ion_formed": "O[NH+]=CC1CSCN1", "atom": "N", "proton_affinity_kcal_per_mol": 213.3}
{"ion_formed": "ON=CC1C[SH+]CN1", "atom": "S", "proton_affinity_kcal_per_mol": 205.2}